Electron affinities of radicals (calculated, gas phase, 298.15 K, ±1.9 kJ/mol):

| radical | anion | electron affinity (kJ/mol) |
| --- | --- | --- |
| [O]CCC#CCCO | [O-]CCC#CCCO | 262 |